# Tautomers, calculated (gas phase, 298.15 K, ±1.4 to 4 kJ/mol)

| tautomer A | tautomer B | ΔH (A to B) (kJ/mol) | ΔG (A to B) (kJ/mol) | B at equilibrium (%) |
| --- | --- | --- | --- | --- |
| CC(O)=CC1CCC=C1c1ccc(Cl)cc1 | CC(=O)CC1CCC=C1c1ccc(Cl)cc1 | -42 | -46 | >99 |
| C=C(O)CC1CCC=C1c1ccc(Cl)cc1 | CC(=O)CC1CCC=C1c1ccc(Cl)cc1 | -48 | -52 | >99 |
| C=C(O)Oc1nc(C2CC2)co1 | CC(=O)Oc1nc(C2CC2)co1 | -91 | -95 | >99 |
| COC(=O)C1=CC2C=CC=C(O)C2=N1 | COC(=O)c1cc2cccc(O)c2[nH]1 | -172 | -172 | >99 |
| COC(O)=C1C=c2cccc(O)c2=N1 | COC(=O)c1cc2cccc(O)c2[nH]1 | -125 | -127 | >99 |
| COC(=O)C1=Nc2c(O)cccc2C1 | COC(=O)c1cc2cccc(O)c2[nH]1 | -45 | -46 | >99 |
| COC(=O)C1C=C2CC=CC(=O)C2=N1 | COC(=O)c1cc2cccc(O)c2[nH]1 | -166 | -163 | >99 |
| CC(=O)N=c1cnc(C=O)c[nH]1 | CC(=O)Nc1cnc(C=O)cn1 | -36 | -39 | >99 |
| CC(=O)N=C1C=NC(=CO)C=N1 | CC(=O)Nc1cnc(C=O)cn1 | -109 | -110 | >99 |
| C=C(O)Nc1cnc(C=O)cn1 | CC(=O)Nc1cnc(C=O)cn1 | -89 | -92 | >99 |
| C=C(O)N=c1cnc(C=O)c[nH]1 | CC(=O)Nc1cnc(C=O)cn1 | -132 | -136 | >99 |
| OC(CCc1ccccc1)=Nc1cccc(F)c1 | O=C(CCc1ccccc1)Nc1cccc(F)c1 | -49 | -49 | >99 |
| OC(=CCc1ccccc1)Nc1cccc(F)c1 | O=C(CCc1ccccc1)Nc1cccc(F)c1 | -103 | -101 | >99 |
| C#CCNC(=N)O | C#CCNC(N)=O | -63 | -64 | >99 |
| C#CCN=C(N)O | C#CCNC(N)=O | -54 | -57 | >99 |
| COC(=O)C1N=C(OC2CC(F)(C(F)(F)F)C2)N=NC1=S | COC(=O)c1nc(OC2CC(F)(C(F)(F)F)C2)nnc1S | -121 | -119 | >99 |
| COC(=O)c1nc(OC2CC(F)(C(F)(F)F)C2)n[nH]c1=S | COC(=O)c1nc(OC2CC(F)(C(F)(F)F)C2)nnc1S | -3 | -2 | 66 |
| CCc1nc(=S)[nH][nH]1 | CCc1nnc(S)[nH]1 | -37 | -40 | >99 |
| CCc1n[nH]c(S)n1 | CCc1nnc(S)[nH]1 | 25 | 25 | <1 |
| CC=C1NNC(=S)N1 | CCc1nnc(S)[nH]1 | -70 | -72 | >99 |
| CC=C1N=C(S)NN1 | CCc1nnc(S)[nH]1 | -105 | -107 | >99 |
| OC#CC=CC1CO1 | O=C=CC=CC1CO1 | -128 | -123 | >99 |
| O=S(=O)(Nc1ccccc1C(F)F)c1cnc[nH]1 | O=S(=O)(Nc1ccccc1C(F)F)c1c[nH]cn1 | -14 | -15 | >99 |
| CCc1cc(SC)ccc1CN=O | CCc1cc(SC)ccc1C=NO | -74 | -73 | >99 |
| C=COC(O)=CCC#N | C=COC(=O)CCC#N | -104 | -105 | >99 |